# Calculated electron affinities of radicals (gas phase, 298.15 K, ±0.03 eV)

| radical | anion | electron affinity (eV) |
| --- | --- | --- |
| [CH2]C(=O)COC(=O)c1cccc(OC(C)=O)c1 | [CH2-]C(=O)COC(=O)c1cccc(OC(C)=O)c1 | 2.236 |
| CC(=O)[CH]OC(=O)c1cccc(OC(C)=O)c1 | CC(=O)[CH-]OC(=O)c1cccc(OC(C)=O)c1 | 2.129 |
| [CH2]C(=O)Oc1cccc(C(=O)OCC(C)=O)c1 | [CH2-]C(=O)Oc1cccc(C(=O)OCC(C)=O)c1 | 2.527 |
| [CH2]C(=O)COC(=O)c1cccc(S(C)(=O)=O)c1 | [CH2-]C(=O)COC(=O)c1cccc(S(C)(=O)=O)c1 | 2.465 |
| CC(=O)[CH]OC(=O)c1cccc(S(C)(=O)=O)c1 | CC(=O)[CH-]OC(=O)c1cccc(S(C)(=O)=O)c1 | 2.349 |
| [CH2]S(=O)(=O)c1cccc(C(=O)OCC(C)=O)c1 | [CH2-]S(=O)(=O)c1cccc(C(=O)OCC(C)=O)c1 | 2.614 |
| [CH2]C(=O)COC(=O)c1cccc(S)c1 | [CH2-]C(=O)COC(=O)c1cccc(S)c1 | 2.265 |
| CC(=O)[CH]OC(=O)c1cccc(S)c1 | CC(=O)[CH-]OC(=O)c1cccc(S)c1 | 2.166 |
| CC(=O)COC(=O)c1cccc([S])c1 | CC(=O)COC(=O)c1cccc([S-])c1 | 2.792 |
| [CH2]C(=O)COC(=O)c1cccc([N+](=O)[O-])c1 | [CH2-]C(=O)COC(=O)c1cccc([N+](=O)[O-])c1 | 2.419 |
| CC(=O)[CH]OC(=O)c1cccc([N+](=O)[O-])c1 | CC(=O)[CH-]OC(=O)c1cccc([N+](=O)[O-])c1 | 2.341 |
| [CH2]C(=O)COC(=O)c1ccccc1 | [CH2-]C(=O)COC(=O)c1ccccc1 | 2.177 |
| CC(=O)[CH]OC(=O)c1ccccc1 | CC(=O)[CH-]OC(=O)c1ccccc1 | 2.021 |
| [CH2]C(=O)NCOC(=O)c1cccc(C#N)c1 | [CH2-]C(=O)NCOC(=O)c1cccc(C#N)c1 | 2.148 |
| CC(=O)[N]COC(=O)c1cccc(C#N)c1 | CC(=O)[N-]COC(=O)c1cccc(C#N)c1 | 3.382 |
| [CH2]C(=O)NCOC(=O)c1cccc(C(=O)O)c1 | [CH2-]C(=O)NCOC(=O)c1cccc(C(=O)O)c1 | 1.967 |
| CC(=O)[N]COC(=O)c1cccc(C(=O)O)c1 | CC(=O)[N-]COC(=O)c1cccc(C(=O)O)c1 | 3.256 |
| CC(=O)NCOC(=O)c1cccc(C([O])=O)c1 | CC(=O)NCOC(=O)c1cccc(C(=O)[O-])c1 | 3.864 |
| [CH2]C(=O)NCOC(=O)c1cccc(C(N)=O)c1 | [CH2-]C(=O)NCOC(=O)c1cccc(C(N)=O)c1 | 2.496 |
| CC(=O)[N]COC(=O)c1cccc(C(N)=O)c1 | CC(=O)[N-]COC(=O)c1cccc(C(N)=O)c1 | 3.624 |
| CC(=O)NCOC(=O)c1cccc(C([NH])=O)c1 | CC(=O)NCOC(=O)c1cccc(C([NH-])=O)c1 | 3.301 |
| [CH2]C(=O)NCOC(=O)c1cccc(C)c1 | [CH2-]C(=O)NCOC(=O)c1cccc(C)c1 | 1.875 |
| CC(=O)[N]COC(=O)c1cccc(C)c1 | CC(=O)[N-]COC(=O)c1cccc(C)c1 | 3.112 |
| [CH2]C(=O)NCOC(=O)c1cccc(C2CC2)c1 | [CH2-]C(=O)NCOC(=O)c1cccc(C2CC2)c1 | 1.976 |
| CC(=O)[N]COC(=O)c1cccc(C2CC2)c1 | CC(=O)[N-]COC(=O)c1cccc(C2CC2)c1 | 3.117 |
| [CH2]C(=O)NCOC(=O)c1cccc(Cl)c1 | [CH2-]C(=O)NCOC(=O)c1cccc(Cl)c1 | 1.996 |
| CC(=O)[N]COC(=O)c1cccc(Cl)c1 | CC(=O)[N-]COC(=O)c1cccc(Cl)c1 | 3.245 |
| [CH2]C(=O)NCOC(=O)c1cccc(F)c1 | [CH2-]C(=O)NCOC(=O)c1cccc(F)c1 | 1.981 |
| CC(=O)[N]COC(=O)c1cccc(F)c1 | CC(=O)[N-]COC(=O)c1cccc(F)c1 | 3.226 |